Heats of reaction (computed, gas phase, 298.15 K, ±0.6 kcal/mol)

reaction	ΔH (kcal/mol)	Gibbs energy of reaction (kcal/mol)
NCc1nc(N)cs1 + ClCl ⇌ NCc1nc(N)c(Cl)s1 + Cl	-25.8	-25.4
NCc1nc(S)cs1 + ClCl ⇌ NC(Cl)c1nc(S)cs1 + Cl	-32.7	-31.6
Nc1csc(Br)n1 + O[N+](=O)[O-] ⇌ Nc1nc(Br)sc1[N+](=O)[O-] + O	-31.2	-30.0
Nc1csc(C=O)n1 + C ⇌ C=O + Cc1nc(N)cs1	10.2	8.2